Acidities, computed (gas phase, 298.15 K, from a machine-learned potential, ±2 kJ/mol)

**CC(=O)OC=CBr**

| ion formed | atom | deprotonation enthalpy (kJ/mol) |
| --- | --- | --- |
| [CH2-]C(=O)OC=CBr | C | 1492.8 |

**O=C(C=CCc1ccccc1)CCO**

| ion formed | atom | deprotonation enthalpy (kJ/mol) |
| --- | --- | --- |
| O=C(C=CCc1ccccc1)[CH-]CO | C | 1468.7 |
| O=C(C=CCc1ccccc1)CC[O-] | O | 1511.7 |

**CC(CCCN)C(=O)N=[N+]=[N-]**

| ion formed | atom | deprotonation enthalpy (kJ/mol) |
| --- | --- | --- |
| C[C-](CCCN)C(=O)N=[N+]=[N-] | C | 1486.3 |

**COCc1cccc(CB(O)O)c1**

| ion formed | atom | deprotonation enthalpy (kJ/mol) |
| --- | --- | --- |
| COCc1cccc(CB([O-])O)c1 | O | 1488.3 |

**C=CC(F)S(C)=O**

| ion formed | atom | deprotonation enthalpy (kJ/mol) |
| --- | --- | --- |
| C=C[C-](F)S(C)=O | C | 1506.4 |
| C=CC(F)S([CH2-])=O | C | 1538.9 |